## Effects of one substituent, calculated (isolated molecules, 298.15 K, machine-learned potential, ±0.6 kcal/mol)

### Bond dissociation enthalpy

substituent	molecule	product	bond dissociation enthalpy (kcal/mol)
nitro	O=[N+]([O-])C1CN([N+](=O)[O-])CCO1	O=[N+]([O-])C1[CH]N([N+](=O)[O-])CCO1 + [H]	90.2
mercapto	O=[N+]([O-])N1CCOC(S)C1	O=[N+]([O-])N1[CH]C(S)OCC1 + [H]	92.8
tert-butyl	CC(C)(C)C1CN([N+](=O)[O-])CCO1	CC(C)(C)C1[CH]N([N+](=O)[O-])CCO1 + [H]	93.5
acetamido	CC(=O)NC1CN([N+](=O)[O-])CCO1	CC(=O)NC1[CH]N([N+](=O)[O-])CCO1 + [H]	93.7
aminomethyl	NCC1CN([N+](=O)[O-])CCO1	NCC1[CH]N([N+](=O)[O-])CCO1 + [H]	94.2
hydroxymethyl	O=[N+]([O-])N1CCOC(CO)C1	O=[N+]([O-])N1[CH]C(CO)OCC1 + [H]	94.3
ethyl	CCC1CN([N+](=O)[O-])CCO1	CCC1[CH]N([N+](=O)[O-])CCO1 + [H]	94.7
benzyl	O=[N+]([O-])N1CCOC(Cc2ccccc2)C1	O=[N+]([O-])N1[CH]C(Cc2ccccc2)OCC1 + [H]	94.9
carbamoyl	NC(=O)C1CN([N+](=O)[O-])CCO1	NC(=O)C1[CH]N([N+](=O)[O-])CCO1 + [H]	95.0
trifluoromethyl	O=[N+]([O-])N1CCOC(C(F)(F)F)C1	O=[N+]([O-])N1[CH]C(C(F)(F)F)OCC1 + [H]	95.1
cyclopropyl	O=[N+]([O-])N1CCOC(C2CC2)C1	O=[N+]([O-])N1[CH]C(C2CC2)OCC1 + [H]	96.4
acetyl	CC(=O)C1CN([N+](=O)[O-])CCO1	CC(=O)C1[CH]N([N+](=O)[O-])CCO1 + [H]	96.6

### Hydrogenation of the C=C bond with [H][H]

substituent	molecule	product	reaction enthalpy (kcal/mol)
nitro	C=CC(OC(=O)CCCO)[N+](=O)[O-]	CCC(OC(=O)CCCO)[N+](=O)[O-]	-33.0
2-oxopropyl	C=CC(CC(C)=O)OC(=O)CCCO	CCC(CC(C)=O)OC(=O)CCCO	-32.0
H	C=CCOC(=O)CCCO	CCCOC(=O)CCCO	-31.6
formyl	C=CC(C=O)OC(=O)CCCO	CCC(C=O)OC(=O)CCCO	-31.4
cyclopropyl	C=CC(OC(=O)CCCO)C1CC1	CCC(OC(=O)CCCO)C1CC1	-31.1
4-chlorophenyl	C=CC(OC(=O)CCCO)c1ccc(Cl)cc1	CCC(OC(=O)CCCO)c1ccc(Cl)cc1	-30.0
dimethylamino	C=CC(OC(=O)CCCO)N(C)C	CCC(OC(=O)CCCO)N(C)C	-29.9

### Proton affinity

substituent	molecule	product	proton affinity (kcal/mol)
nitro	CC(C)(C)c1cnc([N+](=O)[O-])nc1	CC(C)(C)c1cnc([N+](=O)[O-])[nH+]c1	208.1
fluoro	CC(C)(C)c1cnc(F)nc1	CC(C)(C)c1cnc(F)[nH+]c1	210.3
trifluoromethyl	CC(C)(C)c1cnc(C(F)(F)F)nc1	CC(C)(C)c1cnc(C(F)(F)F)[nH+]c1	210.9
methylsulfonyl	CC(C)(C)c1cnc(S(C)(=O)=O)nc1	CC(C)(C)c1cnc(S(C)(=O)=O)[nH+]c1	216.6
mercapto	CC(C)(C)c1cnc(S)nc1	CC(C)(C)c1cnc(S)[nH+]c1	219.5
acetoxy	CC(=O)Oc1ncc(C(C)(C)C)cn1	CC(=O)Oc1ncc(C(C)(C)C)c[nH+]1	223.7
vinyl	C=Cc1ncc(C(C)(C)C)cn1	C=Cc1ncc(C(C)(C)C)c[nH+]1	224.4
ethyl	CCc1ncc(C(C)(C)C)cn1	CCc1ncc(C(C)(C)C)c[nH+]1	225.2
methoxy	COc1ncc(C(C)(C)C)cn1	COc1ncc(C(C)(C)C)c[nH+]1	225.8
hydroxymethyl	CC(C)(C)c1cnc(CO)nc1	CC(C)(C)c1cnc(CO)[nH+]c1	226.0
cyclopropyl	CC(C)(C)c1cnc(C2CC2)nc1	CC(C)(C)c1cnc(C2CC2)[nH+]c1	227.3
aminomethyl	CC(C)(C)c1cnc(CN)nc1	CC(C)(C)c1cnc(CN)[nH+]c1	232.2